Dissociation curves, computed (isolated molecules, molecules kept rigid in the shapes that they have in contact, zero with the same shapes far apart, from a machine-learned potential, ±0.004 eV):

NCCC(=O)O and acetonitrile (CC#N), H···N:

distance (Å): energy (eV)
- 1.57: -0.140
- 1.77: -0.331
- 1.97: -0.372
- 2.17: -0.350
- 2.37: -0.305
- 2.67: -0.235
- 2.97: -0.177
- 3.47: -0.111
- 3.97: -0.072
- 4.97: -0.034
- 5.97: -0.018
- 7.97: -0.007

NCCBS and methyl formate (COC=O), N···C:

- 2.81: -0.085
- 3.01: -0.182
- 3.21: -0.203
- 3.41: -0.191
- 3.61: -0.168
- 3.91: -0.129
- 4.21: -0.096
- 4.71: -0.058
- 5.21: -0.036
- 6.21: -0.015
- 7.21: -0.007
- 9.21: -0.002

C/N=C/CBr and dimethyl ether (COC), Br···C:

- 3.48: -0.115
- 3.68: -0.179
- 3.88: -0.195
- 4.08: -0.185
- 4.28: -0.163
- 4.58: -0.126
- 4.88: -0.092
- 5.38: -0.051
- 5.88: -0.027
- 6.88: -0.008
- 7.88: -0.003
- 9.88: 0.000

C[C@@H]1C=COC1 and methanol (CO), O···H:

- 1.53: -0.042
- 1.73: -0.198
- 1.93: -0.231
- 2.13: -0.215
- 2.33: -0.184
- 2.63: -0.135
- 2.93: -0.098
- 3.43: -0.057
- 3.93: -0.035
- 4.93: -0.016
- 5.93: -0.008
- 7.93: -0.003

C=C(S)C1CC1 and hydrogen bromide (Br), S···Br:

- 3.42: -0.108
- 3.62: -0.190
- 3.82: -0.208
- 4.02: -0.197
- 4.22: -0.174
- 4.52: -0.135
- 4.82: -0.101
- 5.32: -0.061
- 5.82: -0.038
- 6.82: -0.015
- 7.82: -0.006
- 9.82: -0.002

dimethylamine (CNC) and acetonitrile (CC#N), N···C:

- 2.96: -0.102
- 3.16: -0.191
- 3.36: -0.212
- 3.56: -0.201
- 3.76: -0.177
- 4.06: -0.138
- 4.36: -0.105
- 4.86: -0.066
- 5.36: -0.043
- 6.36: -0.020
- 7.36: -0.011
- 9.36: -0.004